Heats of reaction (calculated, isolated molecules, 298.15 K, from a machine-learned potential, ±0.04 eV):

reaction: ΔH (eV) | Gibbs energy of reaction (eV) | log10 K
C1CC2NCCC3NCOCCC23C1 + ClCl = ClC1CC2NCCC3NCOCCC32C1 + Cl: -1.322 | -1.279 | 21.6
C1CC2NCCC3NCOCCC23C1 + ClCl = ClC12CCNC3CCCC31CCOCN2 + Cl: -1.378 | -1.322 | 22.3